Computed positions (Å) and forces (eV/Å, ±0.009), distorted molecules. Atoms in the order of the SMILES, hydrogens last

NC[C@@H](Cc1ccco1)c1cccs1:

Energy above the relaxed shape: 3.951 eV

atom x y z Fx Fy Fz
N1 1.151 -0.006 -3.284 -5.306 1.090 3.280
C2 -0.033 -0.737 -2.454 -1.548 4.928 -3.619
C3 -0.249 0.032 -1.135 0.694 1.271 -2.795
C4 -1.568 -0.416 -0.648 2.234 -4.167 6.758
C5 -1.657 0.081 0.800 -2.632 3.185 -0.330
C6 -1.818 -0.338 2.077 0.614 1.566 -1.031
C7 -2.040 0.809 2.930 0.283 -3.021 -1.271
C8 -2.161 1.814 2.119 -0.775 4.957 0.073
O9 -1.976 1.516 0.887 1.266 -2.321 -3.988
C10 0.965 -0.271 -0.287 -1.832 2.580 -0.563
C11 1.797 0.626 0.239 2.241 3.450 2.142
C12 2.866 0.136 1.117 -2.717 -4.087 -3.394
C13 2.847 -1.310 1.022 -1.427 4.028 0.202
S14 1.388 -1.771 0.136 2.070 -3.809 1.415
H15 1.156 -0.551 -4.042 0.488 -2.294 -3.984
H16 1.887 -0.257 -2.753 3.615 -0.748 1.961
H17 0.021 -1.800 -2.353 0.340 -0.599 0.132
H18 -1.010 -0.431 -3.148 2.315 -1.224 1.646
H19 -0.426 1.229 -1.383 1.165 -2.992 0.681
H20 -2.357 -0.166 -1.251 -1.968 0.393 -1.297
H21 -1.527 -1.654 -0.276 -0.275 2.999 -1.953
H22 -1.698 -1.326 2.294 0.237 -2.389 1.114
H23 -2.163 0.798 3.920 -0.384 -0.055 3.503
H24 -2.380 2.912 2.195 0.240 -1.388 0.682
H25 1.677 1.730 0.136 -0.131 -1.068 -0.182
H26 3.646 0.691 1.513 1.094 0.942 0.837
H27 3.492 -1.862 1.656 0.100 -1.225 -0.023

C=CCC(=O)C(=O)CCO:

Energy above the relaxed shape: 0.445 eV

atom x y z Fx Fy Fz
C1 -1.497 3.578 1.134 3.402 0.082 -0.436
C2 -0.350 2.844 1.062 -2.317 -0.422 0.406
C3 -0.386 1.318 1.149 0.033 1.557 -0.495
C4 0.377 0.720 -0.008 -2.297 -2.959 1.253
O5 0.939 1.286 -0.867 1.510 1.601 -1.732
C6 0.254 -0.892 -0.069 2.628 3.634 -2.350
O7 -0.221 -1.418 0.854 -1.924 -2.436 2.979
C8 0.896 -1.538 -1.255 0.008 -0.134 -0.067
C9 0.819 -3.043 -1.173 0.307 -0.089 -0.291
O10 -0.530 -3.518 -1.144 1.044 0.152 -0.159
H11 -2.427 3.128 1.191 -1.640 -0.775 0.225
H12 -1.430 4.653 1.065 -0.160 0.059 0.032
H13 0.604 3.300 0.937 0.475 0.331 -0.015
H14 -1.427 0.960 1.193 0.485 -0.053 -0.178
H15 0.100 0.977 2.045 0.182 -0.229 0.570
H16 0.382 -1.165 -2.119 -0.377 0.180 -0.643
H17 1.931 -1.187 -1.387 -0.277 -0.030 0.322
H18 1.404 -3.320 -0.283 -0.358 -0.410 -0.138
H19 1.312 -3.466 -2.055 -0.242 -0.075 0.265
H20 -0.834 -3.242 -0.286 -0.481 0.020 0.449